Bonds broken and formed (computed, isolated molecules, 298.15 K, bond dissociation enthalpies in kJ/mol, ±2 kJ/mol):

OCc1cccnc1Cl + CCl (chloromethane) -> CO (methanol) + ClCc1cccnc1Cl: ΔH 12.5 kJ/mol
  broken: O-C in OCc1cccnc1Cl 342.9, C-Cl in CCl (chloromethane) 349.7
  formed: O-C in CO (methanol) 384.1, C-Cl in ClCc1cccnc1Cl 296.0